Computed positions (Å) and forces (eV/Å, ±0.009), distorted molecules. Atoms in the order of the SMILES, hydrogens last

**CS(=O)(=O)Oc1ccc(CN)o1**

Energy above the relaxed shape: 4.912 eV

21
positions, forces
C -0.654 1.936 -2.263 -3.872 -5.988 4.918
S -0.122 2.671 -0.737 6.468 -14.261 -2.036
O -0.562 3.891 -0.805 -3.744 11.853 1.080
O 1.302 2.231 -0.671 -3.351 1.560 1.241
O -1.116 1.774 0.346 0.335 2.115 -0.991
C -0.626 0.717 0.970 1.040 -0.064 0.109
C -0.100 0.513 2.187 -0.018 -1.165 0.093
C 0.251 -0.863 2.176 0.765 -1.309 0.020
C -0.022 -1.410 0.892 0.759 8.762 8.155
C 0.230 -2.576 0.394 -2.704 -11.962 -2.921
N 1.226 -2.923 -0.609 -1.177 4.767 -3.581
O -0.505 -0.384 0.239 -1.893 0.542 -3.933
H -0.486 0.681 -2.119 -0.325 3.700 -0.615
H -1.776 2.074 -2.295 1.359 0.020 -0.343
H -0.135 2.302 -3.012 2.397 1.806 -3.562
H 0.052 1.165 2.996 -0.103 0.756 0.570
H 0.741 -1.332 3.041 -0.421 -0.079 -0.742
H 0.304 -3.406 1.189 0.171 1.634 -0.587
H -0.858 -2.997 -0.087 2.519 0.974 0.785
H 2.107 -2.439 -0.336 -0.582 -0.336 -0.246
H 0.759 -2.045 -1.488 2.377 -3.324 2.586

Bond to hydrogen, length, relaxed length, force on H away from its neighbour:
C1–H13 1.274 1.086 -3.756
C1–H14 1.131 1.086 -1.336
C1–H15 0.982 1.087 4.657
C7–H16 1.050 1.075 0.894
C8–H17 1.099 1.075 -0.738
C10–H18 1.152 1.089 -1.572
C10–H19 1.262 1.090 -2.796
N11–H20 1.042 1.012 -0.713
N11–H21 1.327 1.012 -4.748

**F[C@@H]1CCC=C1[C@H]1CO1**

Energy above the relaxed shape: 7.072 eV

18
positions, forces
F -1.711 0.538 1.241 0.295 -1.387 -0.620
C -1.140 -0.652 0.624 7.847 6.237 1.859
C -0.099 -1.266 1.512 -13.781 -8.190 6.630
C 1.146 -0.903 1.572 8.935 7.167 -0.563
C 1.254 -0.172 0.300 -1.083 0.860 -4.552
C 0.069 -0.068 -0.406 -1.308 -1.882 5.313
C -0.528 0.454 -1.516 6.326 6.722 -2.322
C -0.154 2.098 -2.023 6.684 -8.207 9.269
O 0.810 1.028 -2.406 -4.073 1.516 0.066
H -1.831 -1.038 0.069 -4.140 -3.205 -2.290
H -0.611 -1.234 2.746 1.071 -0.097 -3.276
H -0.274 -2.481 1.386 0.788 2.798 0.037
H 1.647 -0.095 2.271 -1.837 -1.408 -0.187
H 1.871 -1.610 1.580 1.867 -2.595 0.141
H 2.137 0.093 -0.261 0.463 0.220 0.497
H -1.257 0.099 -2.071 -3.026 -2.135 -2.582
H -0.826 2.554 -2.491 -5.049 3.415 -5.053
H 0.071 2.462 -0.940 0.020 0.169 -2.366

Bond to hydrogen, length, relaxed length, force on H away from its neighbour:
C2–H10 0.967 1.089 5.554
C3–H11 1.336 1.087 -3.438
C3–H12 1.234 1.089 -2.870
C4–H13 1.180 1.092 -1.855
C4–H14 1.013 1.089 3.149
C5–H15 1.079 1.080 0.174
C7–H16 0.983 1.086 4.475
C8–H17 0.937 1.082 7.804
C8–H18 1.164 1.082 -2.144